Calculated isomers (gas phase, 298.15 K)

C8H15NOS (±0.2 kcal/mol):

isomer                      enthalpy above the lowest of these (kcal/mol)
CC(=O)N[C@@H]1CCCC[C@@H]1S  0.0
CC(=O)N[C@@H]1CCCC[C@H]1S   0.3

C7H10O4 (±0.2 kcal/mol):

isomer                     enthalpy above the lowest of these (kcal/mol)
C=CO[C@@H](/C=C\O)CC(=O)O  0.0
C=CO[C@@H](/C=C/O)CC(=O)O  4.0

C11H18O (±0.2 kcal/mol):

isomer                            enthalpy above the lowest of these (kcal/mol)
C1CO[C@@]23CCC[C@@H]2CC[C@H]3C1   0.0
C1CO[C@@]23CCC[C@@H]2CC[C@@H]3C1  3.1
C1CO[C@@]23CCC[C@H]2CC[C@H]3C1    7.1
C1CO[C@@]23CCC[C@H]2CC[C@@H]3C1   33.0

C11H9NO3 (±0.7 kcal/mol):

isomer                                 enthalpy above the lowest of these (kcal/mol)
N#Cc1ccc(C/C(O)=C/C(=O)O)cc1           0.0
O=[N+]([O-])c1ccc(C=C=C[C@@H]2CO2)cc1  134.8

C14H13NO3 (±0.3 kcal/mol):

isomer                            enthalpy above the lowest of these (kcal/mol)
Nc1ccc(CC(=O)/C=C(\O)c2ccco2)cc1  0.0
Nc1ccc(CC(=O)/C=C(/O)c2ccco2)cc1  11.2

C8H12F3NO (±0.2 kcal/mol):

isomer                              enthalpy above the lowest of these (kcal/mol)
CC(=O)N[C@@H]1CC[C@H](C(F)(F)F)C1   0.0
CC(=O)N[C@@H]1CC[C@@H](C(F)(F)F)C1  1.0